**Acidities, computed (gas phase, 298.15 K, machine-learned potential, ±0.5 kcal/mol)**

N#CC(N)C[N+](=O)[O-]:

ion formed: atom | deprotonation enthalpy (kcal/mol)
N#CC(N)[CH-][N+](=O)[O-]: C | 340.8
N#CC([NH-])C[N+](=O)[O-]: N | 362.9

COC(=O)CCc1cccs1:

COC(=O)[CH-]Cc1cccs1: C | 366.0